Bond dissociation enthalpy by substituent (calculated, isolated molecules, 298.15 K, from a machine-learned potential, ±0.02 eV)

| substituent | molecule | product | bond dissociation enthalpy (eV) |
| --- | --- | --- | --- |
| tert-butyl | CC(C)C1CN(C(C)(C)C)CCO1 | CC(C)C1CN(C(C)(C)C)[CH]CO1 + [H] | 3.993 |
| hydroxymethyl | CC(C)C1CN(CO)CCO1 | CC(C)C1CN(CO)[CH]CO1 + [H] | 4.032 |
| cyclopropyl | CC(C)C1CN(C2CC2)CCO1 | CC(C)C1CN(C2CC2)[CH]CO1 + [H] | 4.032 |
| nitro | CC(C)C1CN([N+](=O)[O-])CCO1 | CC(C)C1CN([N+](=O)[O-])[CH]CO1 + [H] | 4.086 |
| methoxycarbonyl | COC(=O)N1CCOC(C(C)C)C1 | COC(=O)N1[CH]COC(C(C)C)C1 + [H] | 4.086 |
| methylsulfonyl | CC(C)C1CN(S(C)(=O)=O)CCO1 | CC(C)C1CN(S(C)(=O)=O)[CH]CO1 + [H] | 4.139 |
| cyano | CC(C)C1CN(C#N)CCO1 | CC(C)C1CN(C#N)[CH]CO1 + [H] | 4.153 |
| acetoxy | CC(=O)ON1CCOC(C(C)C)C1 | CC(=O)ON1[CH]COC(C(C)C)C1 + [H] | 4.181 |

| substituent | molecule | product | bond dissociation enthalpy (eV) |
| --- | --- | --- | --- |
| silyl | [SiH3]C(Br)CBr | [SiH3]C(Br)[CH]Br + [H] | 4.141 |
| cyclobutyl | BrCC(Br)C1CCC1 | Br[CH]C(Br)C1CCC1 + [H] | 4.196 |
| H | BrCCBr | Br[CH]CBr + [H] | 4.224 |
| carbamoyl | NC(=O)C(Br)CBr | NC(=O)C(Br)[CH]Br + [H] | 4.227 |
| cyclopropyl | BrCC(Br)C1CC1 | Br[CH]C(Br)C1CC1 + [H] | 4.229 |
| 4-aminophenyl | Nc1ccc(C(Br)CBr)cc1 | Nc1ccc(C(Br)[CH]Br)cc1 + [H] | 4.229 |
| 2-thienyl | BrCC(Br)c1cccs1 | Br[CH]C(Br)c1cccs1 + [H] | 4.242 |
| trifluoromethoxy | FC(F)(F)OC(Br)CBr | FC(F)(F)OC(Br)[CH]Br + [H] | 4.305 |

| substituent | molecule | product | bond dissociation enthalpy (eV) |
| --- | --- | --- | --- |
| isopropyl | CC(C)N1CCN(CN)CC1 | CC(C)N1[CH]CN(CN)CC1 + [H] | 3.988 |
| vinyl | C=CN1CCN(CN)CC1 | C=CN1[CH]CN(CN)CC1 + [H] | 4.025 |
| methyl | CN1CCN(CN)CC1 | CN1[CH]CN(CN)CC1 + [H] | 4.037 |
| cyclopropyl | NCN1CCN(C2CC2)CC1 | NCN1C[CH]N(C2CC2)CC1 + [H] | 4.055 |
| ethynyl | C#CN1CCN(CN)CC1 | C#CN1[CH]CN(CN)CC1 + [H] | 4.084 |
| cyano | N#CN1CCN(CN)CC1 | N#CN1[CH]CN(CN)CC1 + [H] | 4.156 |
| hydroxy | NCN1CCN(O)CC1 | NCN1C[CH]N(O)CC1 + [H] | 4.184 |
| acetoxy | CC(=O)ON1CCN(CN)CC1 | CC(=O)ON1[CH]CN(CN)CC1 + [H] | 4.194 |